**Bond strengths (calculated, isolated molecules, 298.15 K, ±0.5 kcal/mol)**

ONc1ccccn1:

| bond | radicals formed | bond dissociation enthalpy (kcal/mol) |
| --- | --- | --- |
| C-H | ONc1cc[c]cn1 + hydrogen atom, [H] | 114.5 |
| C-H | ONc1[c]cccn1 + hydrogen atom, [H] | 114.2 |
| C-H | ONc1c[c]ccn1 + hydrogen atom, [H] | 112.1 |
| C-H | ONc1ccc[c]n1 + hydrogen atom, [H] | 107.9 |
| C-N | [NH]O + [c]1ccccn1 | 84.8 |
| N-H | O[N]c1ccccn1 + hydrogen atom, [H] | 75.4 |
| O-H | [O]Nc1ccccn1 + hydrogen atom, [H] | 71.9 |
| N-O | hydroxyl radical, [OH] + [NH]c1ccccn1 | 53.6 |

O=CC1CCN(C2CC2)C(=O)C1:

| bond | radicals formed | bond dissociation enthalpy (kcal/mol) |
| --- | --- | --- |
| C-H | O=CC1CCN(C2[CH]C2)C(=O)C1 + hydrogen atom, [H] | 109.5 |
| C-H | O=CC1CCN([C]2CC2)C(=O)C1 + hydrogen atom, [H] | 102.1 |
| C-N | O=CC1CC[N]C(=O)C1 + [CH]1CC1 | 101.5 |
| C-H | O=CC1[CH]CN(C2CC2)C(=O)C1 + hydrogen atom, [H] | 99.9 |
| C-H | O=CC1[CH]C(=O)N(C2CC2)CC1 + hydrogen atom, [H] | 93.8 |
| C-H | O=CC1C[CH]N(C2CC2)C(=O)C1 + hydrogen atom, [H] | 91.4 |
| C-H | O=[C]C1CCN(C2CC2)C(=O)C1 + hydrogen atom, [H] | 89.7 |
| C-H | O=C[C]1CCN(C2CC2)C(=O)C1 + hydrogen atom, [H] | 86.7 |
| C-C | formyl radical, [CH]=O + O=C1C[CH]CCN1C1CC1 | 81.9 |